**Reaction enthalpies from bond strengths, calculated (isolated molecules, 298.15 K, bond dissociation enthalpies in kJ/mol, machine-learned potential, ±2 kJ/mol)**

O=C(O)C1(F)CCCC1 + hydrogen chloride (Cl) → O=C(O)Cl + fluorocyclopentane (FC1CCCC1); broken C-C in O=C(O)C1(F)CCCC1 376.6, Cl-H in hydrogen chloride (Cl) 431.1; formed C-Cl in O=C(O)Cl 352.0, C-H in fluorocyclopentane (FC1CCCC1) 411.7; ΔH 807.7 - 763.7 = 44.0 kJ/mol

O=[N+]([O-])c1c[nH]cn1 + hydrogen chloride (Cl) → Clc1c[nH]cn1 + O=[NH+][O-]; broken C-N in O=[N+]([O-])c1c[nH]cn1 317.2, Cl-H in hydrogen chloride (Cl) 431.1; formed C-Cl in Clc1c[nH]cn1 418.0, N-H in O=[NH+][O-] 294.5; ΔH 748.3 - 712.5 = 35.8 kJ/mol

CCCCCP(C)(C)=O + hydrogen ([H][H]) → CCCP(C)(C)=O + ethane (CC); broken C-C in CCCCCP(C)(C)=O 371.3, H-H in hydrogen ([H][H]) 435.4; formed C-H in CCCP(C)(C)=O 424.9, C-H in ethane (CC) 422.8; ΔH 806.7 - 847.7 = -41.0 kJ/mol

CP(C)COCCN + hydrogen ([H][H]) → COCP(C)C + methylamine (CN); broken C-C in CP(C)COCCN 337.2, H-H in hydrogen ([H][H]) 435.4; formed C-H in COCP(C)C 402.9, C-H in methylamine (CN) 387.8; ΔH 772.6 - 790.7 = -18.1 kJ/mol

O=C1CCCN1Cl + chloromethane (CCl) → CC1CC(=O)N(Cl)C1 + hydrogen chloride (Cl); broken C-H in O=C1CCCN1Cl 414.0, C-Cl in chloromethane (CCl) 349.7; formed C-C in CC1CC(=O)N(Cl)C1 372.6, H-Cl in hydrogen chloride (Cl) 431.1; ΔH 763.7 - 803.7 = -40.0 kJ/mol